Enthalpies of homolysis (computed, gas phase, 298.15 K, some bonds left out, from a machine-learned potential, ±2 kJ/mol)

OOc1ccccc1 (hydroperoxybenzene)

{"bond": "C-H", "radicals_formed": "OOc1[c]cccc1 + [H] (hydrogen atom)", "enthalpy_of_homolysis_kj_per_mol": 478.1}
{"bond": "C-H", "radicals_formed": "OOc1cc[c]cc1 + [H] (hydrogen atom)", "enthalpy_of_homolysis_kj_per_mol": 475.8}
{"bond": "C-H", "radicals_formed": "OOc1c[c]ccc1 + [H] (hydrogen atom)", "enthalpy_of_homolysis_kj_per_mol": 471.2}
{"bond": "O-H", "radicals_formed": "[O]Oc1ccccc1 + [H] (hydrogen atom)", "enthalpy_of_homolysis_kj_per_mol": 359.5}
{"bond": "C-O", "radicals_formed": "[O]O + [c]1ccccc1 (phenyl radical)", "enthalpy_of_homolysis_kj_per_mol": 348.5}
{"bond": "O-O", "radicals_formed": "[OH] (hydroxyl radical) + [O]c1ccccc1 (phenoxy radical)", "enthalpy_of_homolysis_kj_per_mol": 94.9}

O=C1C=CCC(c2ccc(C(F)(F)F)cc2)C1

{"bond": "C-F", "radicals_formed": "O=C1C=CCC(c2ccc([C](F)F)cc2)C1 + [F] (fluorine atom)", "enthalpy_of_homolysis_kj_per_mol": 498.9}
{"bond": "C-H", "radicals_formed": "O=C1C=CCC(c2c[c]c(C(F)(F)F)cc2)C1 + [H] (hydrogen atom)", "enthalpy_of_homolysis_kj_per_mol": 477.6}
{"bond": "C-H", "radicals_formed": "O=C1[C]=CCC(c2ccc(C(F)(F)F)cc2)C1 + [H] (hydrogen atom)", "enthalpy_of_homolysis_kj_per_mol": 473.5}
{"bond": "C-H", "radicals_formed": "O=C1C=CCC(c2[c]cc(C(F)(F)F)cc2)C1 + [H] (hydrogen atom)", "enthalpy_of_homolysis_kj_per_mol": 470.4}
{"bond": "C-C", "radicals_formed": "O=C1C=CCC(c2cc[c]cc2)C1 + F[C](F)F", "enthalpy_of_homolysis_kj_per_mol": 463.3}
{"bond": "C-H", "radicals_formed": "O=C1C=[C]CC(c2ccc(C(F)(F)F)cc2)C1 + [H] (hydrogen atom)", "enthalpy_of_homolysis_kj_per_mol": 453.9}
{"bond": "C-C", "radicals_formed": "O=C1C=CC[CH]C1 + FC(F)(F)c1cc[c]cc1", "enthalpy_of_homolysis_kj_per_mol": 424.4}
{"bond": "C-H", "radicals_formed": "O=C1[CH]C(c2ccc(C(F)(F)F)cc2)CC=C1 + [H] (hydrogen atom)", "enthalpy_of_homolysis_kj_per_mol": 389.1}
{"bond": "C-H", "radicals_formed": "O=C1C=CC[C](c2ccc(C(F)(F)F)cc2)C1 + [H] (hydrogen atom)", "enthalpy_of_homolysis_kj_per_mol": 366.5}
{"bond": "C-H", "radicals_formed": "O=C1C=C[CH]C(c2ccc(C(F)(F)F)cc2)C1 + [H] (hydrogen atom)", "enthalpy_of_homolysis_kj_per_mol": 347.4}

O=CN1CCC(CO)CC1=O

{"bond": "O-H", "radicals_formed": "[O]CC1CCN(C=O)C(=O)C1 + [H] (hydrogen atom)", "enthalpy_of_homolysis_kj_per_mol": 440.5}
{"bond": "C-H", "radicals_formed": "O=CN1C[CH]C(CO)CC1=O + [H] (hydrogen atom)", "enthalpy_of_homolysis_kj_per_mol": 418.1}
{"bond": "C-N", "radicals_formed": "[CH]=O (formyl radical) + O=C1CC(CO)CC[N]1", "enthalpy_of_homolysis_kj_per_mol": 416.0}
{"bond": "C-H", "radicals_formed": "O=CN1CC[C](CO)CC1=O + [H] (hydrogen atom)", "enthalpy_of_homolysis_kj_per_mol": 408.6}
{"bond": "C-H", "radicals_formed": "O=[C]N1CCC(CO)CC1=O + [H] (hydrogen atom)", "enthalpy_of_homolysis_kj_per_mol": 406.3}
{"bond": "C-H", "radicals_formed": "O=CN1CCC([CH]O)CC1=O + [H] (hydrogen atom)", "enthalpy_of_homolysis_kj_per_mol": 397.9}
{"bond": "C-O", "radicals_formed": "[CH2]C1CCN(C=O)C(=O)C1 + [OH] (hydroxyl radical)", "enthalpy_of_homolysis_kj_per_mol": 396.0}
{"bond": "C-H", "radicals_formed": "O=CN1[CH]CC(CO)CC1=O + [H] (hydrogen atom)", "enthalpy_of_homolysis_kj_per_mol": 391.0}
{"bond": "C-H", "radicals_formed": "O=CN1CCC(CO)[CH]C1=O + [H] (hydrogen atom)", "enthalpy_of_homolysis_kj_per_mol": 387.9}
{"bond": "C-C", "radicals_formed": "O=CN1CC[CH]CC1=O + [CH2]O", "enthalpy_of_homolysis_kj_per_mol": 355.9}

O=C(O)CC(=O)C=CCS

{"bond": "O-H", "radicals_formed": "[O]C(=O)CC(=O)C=CCS + [H] (hydrogen atom)", "enthalpy_of_homolysis_kj_per_mol": 462.6}
{"bond": "C-O", "radicals_formed": "O=[C]CC(=O)C=CCS + [OH] (hydroxyl radical)", "enthalpy_of_homolysis_kj_per_mol": 457.3}
{"bond": "C-H", "radicals_formed": "O=C(O)CC(=O)C=[C]CS + [H] (hydrogen atom)", "enthalpy_of_homolysis_kj_per_mol": 456.0}
{"bond": "C-H", "radicals_formed": "O=C(O)CC(=O)[C]=CCS + [H] (hydrogen atom)", "enthalpy_of_homolysis_kj_per_mol": 456.0}
{"bond": "C-C", "radicals_formed": "O=[C]CC(=O)O + [CH]=CCS", "enthalpy_of_homolysis_kj_per_mol": 410.5}
{"bond": "C-C", "radicals_formed": "[CH]=CC(=O)CC(=O)O + [CH2]S", "enthalpy_of_homolysis_kj_per_mol": 401.4}
{"bond": "C-H", "radicals_formed": "O=C(O)[CH]C(=O)C=CCS + [H] (hydrogen atom)", "enthalpy_of_homolysis_kj_per_mol": 380.5}
{"bond": "S-H", "radicals_formed": "O=C(O)CC(=O)C=CC[S] + [H] (hydrogen atom)", "enthalpy_of_homolysis_kj_per_mol": 367.7}
{"bond": "C-C", "radicals_formed": "O=[C]O + [CH2]C(=O)C=CCS", "enthalpy_of_homolysis_kj_per_mol": 358.4}
{"bond": "C-C", "radicals_formed": "[CH2]C(=O)O + O=[C]C=CCS", "enthalpy_of_homolysis_kj_per_mol": 326.8}
{"bond": "C-H", "radicals_formed": "O=C(O)CC(=O)C=C[CH]S + [H] (hydrogen atom)", "enthalpy_of_homolysis_kj_per_mol": 324.9}
{"bond": "C-S", "radicals_formed": "[CH2]C=CC(=O)CC(=O)O + [SH] (sulfanyl radical)", "enthalpy_of_homolysis_kj_per_mol": 240.7}

COOC=CCC(C)C

{"bond": "C-H", "radicals_formed": "COOC=[C]CC(C)C + [H] (hydrogen atom)", "enthalpy_of_homolysis_kj_per_mol": 462.9}
{"bond": "C-C", "radicals_formed": "[CH]=COOC + [CH2]C(C)C", "enthalpy_of_homolysis_kj_per_mol": 431.4}
{"bond": "C-H", "radicals_formed": "[CH2]C(C)CC=COOC + [H] (hydrogen atom)", "enthalpy_of_homolysis_kj_per_mol": 425.7}
{"bond": "C-H", "radicals_formed": "COOC=CC[C](C)C + [H] (hydrogen atom)", "enthalpy_of_homolysis_kj_per_mol": 407.5}
{"bond": "C-C", "radicals_formed": "C[CH]CC=COOC + [CH3] (methyl radical)", "enthalpy_of_homolysis_kj_per_mol": 372.5}
{"bond": "C-H", "radicals_formed": "COOC=C[CH]C(C)C + [H] (hydrogen atom)", "enthalpy_of_homolysis_kj_per_mol": 358.5}
{"bond": "C-O", "radicals_formed": "CO[O] + [CH]=CCC(C)C", "enthalpy_of_homolysis_kj_per_mol": 339.8}
{"bond": "C-C", "radicals_formed": "[CH2]C=COOC + C[CH]C (isopropyl radical)", "enthalpy_of_homolysis_kj_per_mol": 303.4}
{"bond": "C-O", "radicals_formed": "[CH3] (methyl radical) + CC(C)CC=CO[O]", "enthalpy_of_homolysis_kj_per_mol": 282.4}
{"bond": "O-O", "radicals_formed": "C[O] (methoxy radical) + CC(C)CC=C[O]", "enthalpy_of_homolysis_kj_per_mol": 52.7}

CSC1C=C1

{"bond": "C-H", "radicals_formed": "CSC1[C]=C1 + [H] (hydrogen atom)", "enthalpy_of_homolysis_kj_per_mol": 445.1}
{"bond": "C-H", "radicals_formed": "CS[C]1C=C1 + [H] (hydrogen atom)", "enthalpy_of_homolysis_kj_per_mol": 400.0}
{"bond": "C-H", "radicals_formed": "[CH2]SC1C=C1 + [H] (hydrogen atom)", "enthalpy_of_homolysis_kj_per_mol": 391.0}
{"bond": "C-S", "radicals_formed": "C[S] + [CH]1C=C1", "enthalpy_of_homolysis_kj_per_mol": 311.0}
{"bond": "C-S", "radicals_formed": "[CH3] (methyl radical) + [S]C1C=C1", "enthalpy_of_homolysis_kj_per_mol": 293.9}

CSc1ccncc1Cc1ccccc1

{"bond": "C-H", "radicals_formed": "CSc1ccncc1Cc1[c]cccc1 + [H] (hydrogen atom)", "enthalpy_of_homolysis_kj_per_mol": 472.4}
{"bond": "C-H", "radicals_formed": "CSc1ccncc1Cc1cc[c]cc1 + [H] (hydrogen atom)", "enthalpy_of_homolysis_kj_per_mol": 472.2}
{"bond": "C-H", "radicals_formed": "CSc1ccncc1Cc1c[c]ccc1 + [H] (hydrogen atom)", "enthalpy_of_homolysis_kj_per_mol": 470.5}
{"bond": "C-H", "radicals_formed": "CSc1[c]cncc1Cc1ccccc1 + [H] (hydrogen atom)", "enthalpy_of_homolysis_kj_per_mol": 469.6}
{"bond": "C-H", "radicals_formed": "CSc1ccn[c]c1Cc1ccccc1 + [H] (hydrogen atom)", "enthalpy_of_homolysis_kj_per_mol": 448.9}
{"bond": "C-H", "radicals_formed": "CSc1c[c]ncc1Cc1ccccc1 + [H] (hydrogen atom)", "enthalpy_of_homolysis_kj_per_mol": 448.7}
{"bond": "C-H", "radicals_formed": "[CH2]Sc1ccncc1Cc1ccccc1 + [H] (hydrogen atom)", "enthalpy_of_homolysis_kj_per_mol": 396.5}
{"bond": "C-C", "radicals_formed": "CSc1[c]cncc1 + [CH2]c1ccccc1 (benzyl radical)", "enthalpy_of_homolysis_kj_per_mol": 383.6}
{"bond": "C-C", "radicals_formed": "[CH2]c1cnccc1SC + [c]1ccccc1 (phenyl radical)", "enthalpy_of_homolysis_kj_per_mol": 380.7}
{"bond": "C-S", "radicals_formed": "C[S] + [c]1ccncc1Cc1ccccc1", "enthalpy_of_homolysis_kj_per_mol": 367.6}
{"bond": "C-H", "radicals_formed": "CSc1ccncc1[CH]c1ccccc1 + [H] (hydrogen atom)", "enthalpy_of_homolysis_kj_per_mol": 350.7}
{"bond": "C-S", "radicals_formed": "[CH3] (methyl radical) + [S]c1ccncc1Cc1ccccc1", "enthalpy_of_homolysis_kj_per_mol": 297.9}